Calculated vibrations (isolated molecules, harmonic)

C=C[C@@H](CN)N/C=C\P(C)C, C8H17N2P

Harmonic vibrations (cm^-1): 25, 32, 58, 72, 92, 144, 176, 194, 201, 216, 232, 244, 279, 303, 331, 369, 454, 470, 514, 597, 686, 694, 703, 726, 752, 767, 830, 864, 890, 907, 928, 943, 957, 969, 981, 1015, 1050, 1086, 1124, 1152, 1168, 1216, 1267, 1286, 1313, 1320, 1326, 1330, 1354, 1395, 1434, 1461, 1466, 1468, 1471, 1477, 1481, 1519, 1645, 1669, 1691, 2956, 3024, 3026, 3060, 3086, 3111, 3112, 3128, 3131, 3134, 3136, 3145, 3161, 3235, 3504, 3507, 3596
Zero-point energy: 152.7 kcal/mol
Entropy at 298.15 K (vibrations below 60 cm^-1 counted as 60): 504.6 J/(mol K)
Rotational constants (GHz): 1.435, 0.443, 0.373

C=C[C@@H]1C[C@H](CO)[C@@H]1OC, C8H14O2

Harmonic vibrations (cm^-1): 47, 88, 145, 150, 162, 186, 220, 269, 293, 331, 386, 413, 509, 557, 645, 664, 725, 775, 847, 914, 935, 948, 965, 991, 995, 1033, 1074, 1087, 1131, 1139, 1169, 1188, 1192, 1219, 1236, 1242, 1265, 1276, 1307, 1314, 1327, 1362, 1382, 1408, 1454, 1468, 1485, 1496, 1500, 1507, 1521, 1687, 2999, 3014, 3020, 3058, 3063, 3074, 3084, 3084, 3135, 3140, 3144, 3150, 3234, 3786
Zero-point energy: 132.4 kcal/mol
Entropy at 298.15 K (vibrations below 60 cm^-1 counted as 60): 423.4 J/(mol K)
Rotational constants (GHz): 1.967, 0.980, 0.780

C=CC[C@@H](N)C(=O)NCC(F)F, C7H12F2N2O

Harmonic vibrations (cm^-1): 31, 37, 67, 67, 91, 101, 181, 227, 261, 280, 292, 321, 399, 427, 453, 490, 540, 572, 621, 640, 725, 751, 858, 881, 926, 944, 947, 954, 1001, 1026, 1091, 1117, 1125, 1139, 1154, 1163, 1226, 1259, 1287, 1297, 1314, 1325, 1358, 1375, 1385, 1409, 1450, 1458, 1468, 1489, 1558, 1664, 1692, 1742, 3021, 3042, 3084, 3101, 3123, 3140, 3148, 3149, 3236, 3503, 3587, 3604
Zero-point energy: 123.5 kcal/mol
Entropy at 298.15 K (vibrations below 60 cm^-1 counted as 60): 480.7 J/(mol K)
Rotational constants (GHz): 1.730, 0.406, 0.382

C[C@@H](c1ccccc1)c1ccnnc1B(O)O, C12H13BN2O2

Harmonic vibrations (cm^-1): 28, 33, 57, 74, 112, 142, 159, 223, 238, 259, 278, 289, 340, 389, 410, 415, 460, 480, 549, 567, 588, 604, 626, 648, 682, 711, 720, 756, 776, 797, 816, 855, 861, 878, 931, 990, 1003, 1003, 1007, 1020, 1023, 1050, 1056, 1066, 1085, 1093, 1116, 1129, 1163, 1174, 1180, 1204, 1232, 1258, 1316, 1321, 1345, 1358, 1375, 1396, 1409, 1464, 1479, 1486, 1504, 1509, 1534, 1590, 1612, 1632, 1653, 3040, 3090, 3119, 3134, 3166, 3182, 3186, 3191, 3200, 3200, 3208, 3709, 3845
Zero-point energy: 149.9 kcal/mol
Entropy at 298.15 K (vibrations below 60 cm^-1 counted as 60): 509.2 J/(mol K)
Rotational constants (GHz): 0.847, 0.299, 0.259

N#C[C@@H]1CCC[C@H](C(F)(F)F)O1, C7H8F3NO

Harmonic vibrations (cm^-1): 54, 99, 113, 124, 191, 255, 268, 306, 345, 380, 415, 462, 518, 536, 545, 574, 616, 709, 844, 850, 893, 915, 945, 983, 1046, 1080, 1119, 1137, 1156, 1177, 1204, 1230, 1244, 1294, 1317, 1333, 1340, 1371, 1382, 1400, 1404, 1454, 1484, 1493, 1505, 2304, 2992, 3002, 3033, 3058, 3061, 3103, 3113, 3120
Zero-point energy: 94.2 kcal/mol
Entropy at 298.15 K (vibrations below 60 cm^-1 counted as 60): 426.0 J/(mol K)
Rotational constants (GHz): 1.552, 0.631, 0.500

CCOC[C@@H]1CNCc2[nH]c(NC(=O)[C@@H]3C[C@@H]3CCO)nc21, C15H24N4O3

Harmonic vibrations (cm^-1): 14, 21, 32, 43, 48, 60, 86, 91, 102, 125, 137, 169, 199, 208, 222, 228, 240, 260, 274, 290, 310, 328, 337, 368, 378, 423, 435, 447, 480, 510, 533, 547, 555, 631, 671, 689, 701, 721, 737, 744, 796, 805, 807, 853, 865, 872, 896, 904, 916, 936, 962, 988, 1009, 1015, 1027, 1044, 1058, 1079, 1082, 1099, 1110, 1116, 1122, 1125, 1134, 1160, 1160, 1172, 1180, 1201, 1204, 1215, 1217, 1228, 1252, 1252, 1256, 1272, 1297, 1318, 1320, 1328, 1341, 1360, 1378, 1396, 1403, 1410, 1420, 1431, 1441, 1455, 1462, 1475, 1481, 1489, 1497, 1501, 1502, 1506, 1514, 1515, 1526, 1527, 1544, 1637, 1664, 1715, 2930, 2935, 2972, 2994, 3003, 3039, 3043, 3044, 3059, 3060, 3061, 3089, 3114, 3119, 3121, 3133, 3146, 3172, 3184, 3244, 3546, 3604, 3647, 3859
Zero-point energy: 248.4 kcal/mol
Entropy at 298.15 K (vibrations below 60 cm^-1 counted as 60): 653.8 J/(mol K)
Rotational constants (GHz): 0.452, 0.114, 0.100